**Bonds broken and formed, calculated (gas phase, 298.15 K, bond dissociation enthalpies in kJ/mol, machine-learned potential, ±2 kJ/mol)**

O=[N+]([O-])c1cc(F)no1 + hydrogen, [H][H] -> hydrogen fluoride, F + O=[N+]([O-])c1ccno1; broken F-C in O=[N+]([O-])c1cc(F)no1 532.0, H-H in hydrogen, [H][H] 435.4; formed F-H in hydrogen fluoride, F 570.3, C-H in O=[N+]([O-])c1ccno1 493.5; ΔH 967.4 - 1063.8 = -96.4 kJ/mol